Computed electron affinities of radicals (isolated molecules, 298.15 K, ±1.8 kJ/mol)

radical	anion	electron affinity (kJ/mol)
[O]c1c[nH]c(F)n1	[O-]c1c[nH]c(F)n1	177
OC1=C[N]C(F)=N1	Oc1c[n-]c(F)n1	232